## Proton affinities (calculated, isolated molecules, 298.15 K, from a machine-learned potential, ±0.5 kcal/mol)

### O=[N+]([O-])c1ncns1

| ion formed | atom | proton affinity (kcal/mol) |
| --- | --- | --- |
| O=[N+]([O-])c1[nH+]cns1 | N | 189.6 |
| O=[N+]([O-])c1nc[nH+]s1 | N | 186.7 |

### F[SiH2]OCc1ccco1

| ion formed | atom | proton affinity (kcal/mol) |
| --- | --- | --- |
| F[SiH2][OH+]Cc1ccco1 | O | 188.5 |

### CCc1cscc1C=O

| ion formed | atom | proton affinity (kcal/mol) |
| --- | --- | --- |
| CCc1cscc1C=[OH+] | O | 204.7 |